## Computed conformers of CP(C)[C@]12CCCC[C@H]1CN[C@H](O)NCC2 (isolated molecules, atoms numbered as in the SMILES, hydrogens last, machine-learned potential, ±0.1 kcal/mol)

| conformer | shape | ΔE (kcal/mol) |
| --- | --- | --- |
| 1 | C1-P2-C4-C5 46°; N11-C12-O13-H36 -36° | 0.00 |
| 2 | C1-P2-C4-C5 -81°; N11-C12-O13-H36 -42° | 2.69 |
| 3 | C1-P2-C4-C5 -162°; N11-C12-O13-H36 69° | 3.41 |
| 4 | C1-P2-C4-C5 57°; N11-C12-O13-H36 -40° | 3.51 |
| 5 | C1-P2-C4-C5 -166°; N11-C12-O13-H36 34°; P2 on C4 axial; C16 on C4 equatorial; C10 on C9 axial | 3.81 |